**Conformers, computed (isolated molecules, atoms numbered as in the SMILES, hydrogens last, from a machine-learned potential, ±0.1 kcal/mol)**

COc1ccc([C@@H](C)CN)cc1

| conformer | shape | ΔE (kcal/mol) |
| --- | --- | --- |
| 1 | C1-O2-C3-C4 179°; C5-C6-C7-C8 -58°; C6-C7-C9-N10 61°; C7-C9-N10-H24 -180° | 0.00 |
| 2 | C1-O2-C3-C4 -180°; C5-C6-C7-C8 149°; C6-C7-C9-N10 -62°; C7-C9-N10-H24 70° | 0.70 |
| 3 | C1-O2-C3-C4 -180°; C5-C6-C7-C8 153°; C6-C7-C9-N10 -62°; C7-C9-N10-H24 -63° | 0.89 |
| 4 | C1-O2-C3-C4 179°; C5-C6-C7-C8 -31°; C6-C7-C9-N10 -62°; C7-C9-N10-H24 -63° | 0.98 |
| 5 | C1-O2-C3-C4 179°; C5-C6-C7-C8 -58°; C6-C7-C9-N10 174°; C7-C9-N10-H24 74° | 1.18 |

O=C(O)[C@@H]1CCC[C@@H](C(F)(F)F)O1

| conformer | shape | ΔE (kcal/mol) |
| --- | --- | --- |
| 1 | O1-C2-O3-H14 0°; O1-C2-C4-C5 116°; C7-C8-C9-F10 -179°; C2 on C4 axial; C9 on C8 equatorial | 0.00 |
| 2 | O1-C2-O3-H14 179°; O1-C2-C4-C5 -28°; C7-C8-C9-F10 -61°; C2 on C4 axial; C9 on C8 equatorial; hydrogen bond O3-H···O13 2.05 Å | 0.46 |
| 3 | O1-C2-O3-H14 -179°; O1-C2-C4-C5 -59°; C7-C8-C9-F10 -61°; C2 on C4 equatorial; C9 on C8 axial; hydrogen bond O3-H···O13 1.89 Å | 1.17 |
| 4 | O1-C2-O3-H14 0°; O1-C2-C4-C5 105°; C7-C8-C9-F10 180°; C2 on C4 equatorial; C9 on C8 axial | 2.67 |
| 5 | O1-C2-O3-H14 1°; O1-C2-C4-C5 -19°; C7-C8-C9-F10 59°; C2 on C4 equatorial; C9 on C8 axial | 3.04 |

C=C[C@@H]1C[C@@H]1c1ccco1

| conformer | shape | ΔE (kcal/mol) |
| --- | --- | --- |
| 1 | C1-C2-C3-C4 -147°; C4-C5-C6-C7 165° | 0.00 |
| 2 | C1-C2-C3-C4 -15°; C4-C5-C6-C7 21° | 0.80 |
| 3 | C1-C2-C3-C4 -147°; C4-C5-C6-C7 -140° | 0.80 |
| 4 | C1-C2-C3-C4 150°; C4-C5-C6-C7 20° | 2.56 |

O=C(O)[C@@H](O)C(=O)c1nsc(Cl)n1

| conformer | shape | ΔE (kcal/mol) |
| --- | --- | --- |
| 1 | O1-C2-O3-H14 179°; O1-C2-C4-O5 -176°; C2-C4-O5-H16 111°; C2-C4-C6-O7 -109°; C4-C6-C8-N9 26°; hydrogen bond O3-H···O5 1.91 Å; hydrogen bond O5-H···O7 2.00 Å | 0.00 |
| 2 | O1-C2-O3-H14 179°; O1-C2-C4-O5 -176°; C2-C4-O5-H16 113°; C2-C4-C6-O7 -111°; C4-C6-C8-N9 -149°; hydrogen bond O3-H···O5 1.91 Å; hydrogen bond O5-H···O7 2.00 Å | 0.08 |
| 3 | O1-C2-O3-H14 2°; O1-C2-C4-O5 -102°; C2-C4-O5-H16 108°; C2-C4-C6-O7 -114°; C4-C6-C8-N9 9°; hydrogen bond O5-H···O7 2.03 Å | 1.92 |
| 4 | O1-C2-O3-H14 -1°; O1-C2-C4-O5 9°; C2-C4-O5-H16 2°; C2-C4-C6-O7 115°; C4-C6-C8-N9 23°; hydrogen bond O5-H···O1 2.09 Å | 2.05 |
| 5 | O1-C2-O3-H14 -1°; O1-C2-C4-O5 -15°; C2-C4-O5-H16 54°; C2-C4-C6-O7 -86°; C4-C6-C8-N9 14° | 2.46 |

C=C[C@@H]1C[C@@](C(=O)O)([C@H](CN)C(C)C)CCN1

| conformer | shape | ΔE (kcal/mol) |
| --- | --- | --- |
| 1 | C1-C2-C3-C4 134°; C4-C5-C6-O7 -139°; C5-C6-O8-H24 178°; C4-C5-C9-C10 -156°; C5-C9-C10-N11 -55°; C2 on C3 axial; C6 on C5 axial; C9 on C5 equatorial; hydrogen bond N11-H···O7 2.26 Å | 0.00 |
| 2 | C1-C2-C3-C4 -111°; C4-C5-C6-O7 -107°; C5-C6-O8-H24 -175°; C4-C5-C9-C10 167°; C5-C9-C10-N11 60°; C2 on C3 axial; C6 on C5 axial; C9 on C5 equatorial | 1.55 |
| 3 | C1-C2-C3-C4 138°; C4-C5-C6-O7 50°; C5-C6-O8-H24 -180°; C4-C5-C9-C10 174°; C5-C9-C10-N11 159°; C2 on C3 axial; C6 on C5 axial; C9 on C5 equatorial | 2.21 |
| 4 | C1-C2-C3-C4 -118°; C4-C5-C6-O7 41°; C5-C6-O8-H24 -178°; C4-C5-C9-C10 -47°; C5-C9-C10-N11 167° | 2.26 |
| 5 | C1-C2-C3-C4 -113°; C4-C5-C6-O7 -130°; C5-C6-O8-H24 180°; C4-C5-C9-C10 176°; C5-C9-C10-N11 -87°; C2 on C3 axial; C6 on C5 axial; C9 on C5 equatorial | 2.28 |

C=C[C@@H]1C[C@](C(=O)O)([C@@H](CN)C(C)C)CCN1

| conformer | shape | ΔE (kcal/mol) |
| --- | --- | --- |
| 1 | C1-C2-C3-C4 -119°; C4-C5-C6-O7 138°; C5-C6-O8-H24 -178°; C4-C5-C9-C10 44°; C5-C9-C10-N11 -170°; C2 on C3 equatorial; C6 on C5 axial; C9 on C5 equatorial | 0.00 |
| 2 | C1-C2-C3-C4 110°; C4-C5-C6-O7 -37°; C5-C6-O8-H24 177°; C4-C5-C9-C10 46°; C5-C9-C10-N11 -166°; C2 on C3 equatorial; C6 on C5 axial; C9 on C5 equatorial | 1.08 |
| 3 | C1-C2-C3-C4 -116°; C4-C5-C6-O7 -15°; C5-C6-O8-H24 177°; C4-C5-C9-C10 -52°; C5-C9-C10-N11 -135°; C2 on C3 equatorial; C6 on C5 axial; C9 on C5 equatorial | 1.10 |
| 4 | C1-C2-C3-C4 -118°; C4-C5-C6-O7 136°; C5-C6-O8-H24 -178°; C4-C5-C9-C10 -173°; C5-C9-C10-N11 -159°; C2 on C3 equatorial; C6 on C5 axial; C9 on C5 equatorial | 1.87 |
| 5 | C1-C2-C3-C4 -119°; C4-C5-C6-O7 137°; C5-C6-O8-H24 -177°; C4-C5-C9-C10 -176°; C5-C9-C10-N11 86°; C2 on C3 equatorial; C6 on C5 axial; C9 on C5 equatorial | 2.29 |